**Geometry, calculated (gas phase, Å, at the energy minimum)**

COC(=O)/C=C/OC(F)(F)F, C5H5F3O3

Rotational constants (GHz): 3.687, 0.395, 0.382

16
COC(=O)/C=C/OC(F)(F)F
O 0.896 0.871 2.041
F -1.165 -0.343 -3.609
H 2.280 -0.333 3.011
C 0.811 0.175 0.898
H 2.965 1.033 2.116
C -2.073 -0.718 -2.711
C -0.728 -0.220 -0.904
O -1.931 -0.050 -1.540
C 2.136 0.709 2.739
H 2.053 1.330 3.623
F -1.949 -2.033 -2.550
O 1.695 -0.529 0.473
H -1.225 1.030 0.723
F -3.273 -0.454 -3.179
H 0.000 -0.861 -1.381
C -0.495 0.391 0.252

COC(=O)/C=C\OC(F)(F)F, C5H5F3O3

Rotational constants (GHz): 3.179, 0.458, 0.431

16
COC(=O)/C=C\OC(F)(F)F
O -1.792 -1.336 0.774
F 1.788 2.739 -1.997
F 3.374 1.391 -1.443
C -0.744 0.656 0.272
C 0.211 1.478 -0.160
H -1.014 -3.107 1.527
O 1.412 1.023 -0.629
C -0.642 -0.814 0.305
O 0.306 -1.476 -0.028
H -1.629 -3.198 -0.131
C -1.795 -2.766 0.852
C 2.283 1.984 -1.017
H -2.774 -3.033 1.231
F 2.598 2.804 -0.014
H 0.080 2.551 -0.163
H -1.662 1.101 0.620

COC(=O)/C=C/P(=O)(OC)OC, C6H11O5P

Rotational constants (GHz): 1.694, 0.357, 0.337

23
COC(=O)/C=C/P(=O)(OC)OC
H -4.107 0.824 1.424
H 5.162 0.418 -1.917
P -1.560 0.216 0.125
O 3.287 0.334 -1.186
C 1.091 0.251 -0.425
H 0.815 0.415 -1.458
H -1.142 -2.631 -0.355
C 0.170 0.144 0.534
H -2.749 -3.053 0.273
C 2.535 0.161 -0.090
H -2.599 -2.023 -1.177
O 2.982 -0.040 1.011
O -2.183 -1.143 0.658
H 5.000 1.037 -0.248
H -3.571 2.473 1.824
C -2.164 -2.281 -0.215
H -3.711 1.974 0.119
O -2.088 1.243 1.191
H 0.477 -0.014 1.561
H 4.962 -0.709 -0.544
C 4.698 0.264 -0.950
O -1.841 0.490 -1.282
C -3.464 1.649 1.127

COC(=O)/C=C/S, C4H6O2S

Rotational constants (GHz): 9.347, 0.832, 0.768

13
COC(=O)/C=C/S
O -0.705 -1.016 0.700
C 0.651 1.527 -1.381
C 0.234 -0.120 0.346
S 0.404 2.500 -2.796
H -0.268 -1.097 2.728
H 0.531 -2.324 1.733
C -0.389 -1.764 1.878
O 1.257 0.051 0.962
H -1.227 -2.433 2.031
H 1.591 1.724 -0.879
C -0.168 0.599 -0.875
H -1.120 0.348 -1.321
H -0.794 2.004 -3.125

COC(=O)/C=C\S, C4H6O2S

Rotational constants (GHz): 6.654, 1.108, 0.955

13
COC(=O)/C=C\S
O -0.714 0.386 -1.176
C 0.067 0.465 2.330
H 1.602 -1.082 1.624
C -0.450 0.662 1.103
H -0.352 1.027 3.154
S 1.345 -0.581 2.844
H -0.996 0.193 -3.159
C -0.343 -0.237 -2.410
H -1.258 1.369 0.987
H 0.699 -0.028 -2.641
O 0.887 -0.842 -0.195
H -0.484 -1.313 -2.347
C -0.002 -0.017 -0.112

COC(=O)/C=C/S(C)(=O)=O, C5H8O4S

Rotational constants (GHz): 3.186, 0.482, 0.463

18
COC(=O)/C=C/S(C)(=O)=O
H 3.831 -0.280 -1.749
C -3.153 -0.326 1.210
O -1.424 -0.498 3.135
H 0.256 1.453 0.165
C 0.347 0.381 0.070
C 3.129 0.353 -2.285
O -1.563 1.626 1.847
H -3.156 -1.410 1.126
S -1.615 0.196 1.898
H -3.295 0.152 0.246
C -0.439 -0.443 0.757
C 1.384 -0.178 -0.837
O 1.560 -1.351 -1.043
H -0.354 -1.520 0.693
H 2.696 -0.209 -3.108
O 2.096 0.804 -1.398
H -3.916 -0.003 1.916
H 3.616 1.252 -2.643